**Deprotonation enthalpies, computed (gas phase, 298.15 K, ±2 kJ/mol)**

CC(=O)OC(C)CCC(C)C

| ion formed | atom | deprotonation enthalpy (kJ/mol) |
| --- | --- | --- |
| [CH2-]C(=O)OC(C)CCC(C)C | C | 1549.7 |

CC(=O)OC(C)CCC(F)(F)F

| ion formed | atom | deprotonation enthalpy (kJ/mol) |
| --- | --- | --- |
| [CH2-]C(=O)OC(C)CCC(F)(F)F | C | 1528.9 |

CC(=O)OC(C)CCC1CC1

| ion formed | atom | deprotonation enthalpy (kJ/mol) |
| --- | --- | --- |
| [CH2-]C(=O)OC(C)CCC1CC1 | C | 1547.3 |

CC(=O)OC(C)CCC=O

| ion formed | atom | deprotonation enthalpy (kJ/mol) |
| --- | --- | --- |
| CC(=O)OC(C)C[CH-]C=O | C | 1494.0 |
| [CH2-]C(=O)OC(C)CCC=O | C | 1527.6 |

CC(=O)OC(C)CCN(C)C

| ion formed | atom | deprotonation enthalpy (kJ/mol) |
| --- | --- | --- |
| [CH2-]C(=O)OC(C)CCN(C)C | C | 1548.2 |

CC(=O)OC(C)CCS

| ion formed | atom | deprotonation enthalpy (kJ/mol) |
| --- | --- | --- |
| CC(=O)OC(C)CC[S-] | S | 1469.0 |
| [CH2-]C(=O)OC(C)CCS | C | 1521.1 |

CC(=O)OC(C)CCS(C)(=O)=O

| ion formed | atom | deprotonation enthalpy (kJ/mol) |
| --- | --- | --- |
| [CH2-]C(=O)OC(C)CCS(C)(=O)=O | C | 1510.5 |
| CC(=O)OC(C)C[CH-]S(C)(=O)=O | C | 1519.0 |
| [CH2-]S(=O)(=O)CCC(C)OC(C)=O | C | 1525.8 |

CC(=O)OCCC(C)Br

| ion formed | atom | deprotonation enthalpy (kJ/mol) |
| --- | --- | --- |
| [CH2-]C(=O)OCCC(C)Br | C | 1532.0 |